Electron affinities of radicals (calculated, gas phase, 298.15 K, ±0.5 kcal/mol)

| radical | anion | electron affinity (kcal/mol) |
| --- | --- | --- |
| CN(C)C1=C[C]1S(C)=O | CN(C)C1=C[C-]1S(C)=O | 19.4 |
| C=CC(C)C[NH] | C=CC(C)C[NH-] | 20.0 |
| [CH2]S(=O)C1C=C1N(C)C | [CH2-]S(=O)C1C=C1N(C)C | 35.6 |
| C#CCN(C)C(=O)[CH]c1ccccc1 | C#CCN(C)C(=O)[CH-]c1ccccc1 | 45.8 |
| N=CC[CH]C(=O)O | N=CC[CH-]C(=O)O | 46.6 |
| O=C1[CH]C(S)CCN1CO | O=C1[CH-]C(S)CCN1CO | 48.6 |
| [CH2]S(=O)(=O)OCCF | [CH2-]S(=O)(=O)OCCF | 59.4 |
| O=C1CC([S])CCN1CO | O=C1CC([S-])CCN1CO | 60.3 |
| [O]CN1CCC(S)CC1=O | O=C1CC(S)CCN1C[O-] | 60.4 |
| NC(=O)C1CC([N+](=O)[O-])C[CH]C1=O | NC(=O)C1CC([N+](=O)[O-])C[CH-]C1=O | 64.1 |
| [C]#CCCCCCC1CC1 | [C-]#CCCCCCC1CC1 | 67.7 |
| NC(=O)[C]1CC([N+](=O)[O-])CCC1=O | NC(=O)[C-]1CC([N+](=O)[O-])CCC1=O | 71.7 |
| COC(CCl)(CB([O])O)OC | COC(CCl)(CB([O-])O)OC | 72.4 |
| [C]#CCN(C)C(=O)Cc1ccccc1 | [C-]#CCN(C)C(=O)Cc1ccccc1 | 79.4 |
| N=CCCC([O])=O | N=CCCC(=O)[O-] | 82.2 |
| [NH]C(=O)C1CC([N+](=O)[O-])CCC1=O | [NH-]C(=O)C1CC([N+](=O)[O-])CCC1=O | 83.6 |